Isomers (calculated, gas phase, 298.15 K):

C16H15NO (±0.8 kcal/mol):

isomer: relative enthalpy (kcal/mol)
O=C(Nc1ccccc1)C1Cc2ccccc2C1: 0.0
CC(=O)c1ccc(C)cc1/N=C/c1ccccc1: 20.0

C9H19N3O3 (±0.2 kcal/mol):

CN(C)[C@@H](CO)[C@@H]1CCNC[C@H]1[N+](=O)[O-]: 0.0
CN(C)[C@@H](CO)[C@H]1CCNC[C@@H]1[N+](=O)[O-]: 0.7
CN(C)[C@@H](CO)[C@@H]1CCNC[C@@H]1[N+](=O)[O-]: 0.8
CN(C)[C@@H](CO)[C@H]1CCNC[C@H]1[N+](=O)[O-]: 1.9

C7H12O2 (±0.19 kcal/mol):

CC(C)/C=C/[C@@H](O)C=O: 0.0
CC(C)/C=C\[C@@H](O)C=O: 1.5

C13H14Cl2N4SSi (±0.3 kcal/mol):

C[Si](C)(C/N=C/c1cc(Cl)c(S)cn1)c1cnc(Cl)cn1: 0.0
C[Si](C)(C/N=C\c1cc(Cl)c(S)cn1)c1cnc(Cl)cn1: 3.3

C11H17F3 (±0.2 kcal/mol):

FC(F)(F)[C@@H]1CCC[C@@H]2CCC[C@@H]2C1: 0.0
FC(F)(F)[C@@H]1CCC[C@@H]2CCC[C@H]2C1: 0.5
FC(F)(F)[C@@H]1CCC[C@H]2CCC[C@@H]2C1: 0.9
FC(F)(F)[C@@H]1CCC[C@H]2CCC[C@H]2C1: 1.9

C7H10ClNO (±0.5 kcal/mol):

C=CN1CC[C@@H](Cl)CC1=O: 0.0
O=C1C[C@@H](Cl)CN1C1CC1: 11.6
C=C/C=C(\CCl)C(=O)CN: 26.2
C=C[C@@H]1CCN(Cl)C(=O)C1: 29.2
C=C/C=C(/C(=O)Cl)N(C)C: 31.1
O=C1C[C@@H](C2CC2)CN1Cl: 35.8